**Computed enthalpies of homolysis (gas phase, 298.15 K, machine-learned potential, ±0.5 kcal/mol)**

**O=C(O)CCC(=O)C(=O)CCO**

bond	radicals formed	enthalpy of homolysis (kcal/mol)
C-C	O=[C]CCC(=O)O + O=[C]CCO	74.4
C-C	[CH2]C(=O)O + [CH2]C(=O)C(=O)CCO	79.3
C-C	[CH2]C(=O)C(=O)CCC(=O)O + [CH2]O	80.3
C-C	[CH2]CC(=O)O + O=[C]C(=O)CCO	84.2
C-C	O=[C]C(=O)CCC(=O)O + [CH2]CO	87.1
C-H	O=C(O)C[CH]C(=O)C(=O)CCO + hydrogen atom ([H])	91.3
C-H	O=C(O)CCC(=O)C(=O)[CH]CO + hydrogen atom ([H])	92.2
C-C	O=[C]O + [CH2]CC(=O)C(=O)CCO	93.3
C-H	O=C(O)CCC(=O)C(=O)C[CH]O + hydrogen atom ([H])	94.1
C-H	O=C(O)[CH]CC(=O)C(=O)CCO + hydrogen atom ([H])	94.4
C-O	[CH2]CC(=O)C(=O)CCC(=O)O + hydroxyl radical ([OH])	94.4
O-H	[O]CCC(=O)C(=O)CCC(=O)O + hydrogen atom ([H])	106.4
C-O	O=[C]CCC(=O)C(=O)CCO + hydroxyl radical ([OH])	109.5
O-H	[O]C(=O)CCC(=O)C(=O)CCO + hydrogen atom ([H])	111.0

**CSc1ccc2c(N)c[nH]c2c1**

bond	radicals formed	enthalpy of homolysis (kcal/mol)
C-S	methyl radical ([CH3]) + Nc1c[nH]c2cc([S])ccc12	63.8
N-H	CSc1ccc2c(c1)[N]C=C2N + hydrogen atom ([H])	79.0
N-H	CSc1ccc2c([NH])c[nH]c2c1 + hydrogen atom ([H])	83.5
C-S	C[S] + Nc1c[nH]c2c[c]ccc12	86.1
C-H	[CH2]Sc1ccc2c(N)c[nH]c2c1 + hydrogen atom ([H])	93.0
C-N	CSc1ccc2[c]c[nH]c2c1 + amino radical ([NH2])	106.3
C-H	CSc1ccc2c(N)[c][nH]c2c1 + hydrogen atom ([H])	110.7
C-H	CSc1[c]cc2c(N)c[nH]c2c1 + hydrogen atom ([H])	112.7
C-H	CSc1c[c]c2c(N)c[nH]c2c1 + hydrogen atom ([H])	112.7
C-H	CSc1[c]c2[nH]cc(N)c2cc1 + hydrogen atom ([H])	112.9

**CCOC(=O)c1cccc(Cl)c1**

bond	radicals formed	enthalpy of homolysis (kcal/mol)
C-O	ethyl radical ([CH2]C) + [O]C(=O)c1cccc(Cl)c1	90.4
C-C	methyl radical ([CH3]) + [CH2]OC(=O)c1cccc(Cl)c1	90.4
C-Cl	CCOC(=O)c1c[c]ccc1 + chlorine atom ([Cl])	96.7
C-H	C[CH]OC(=O)c1cccc(Cl)c1 + hydrogen atom ([H])	97.7
C-O	CC[O] + O=[C]c1cccc(Cl)c1	101.1
C-H	[CH2]COC(=O)c1cccc(Cl)c1 + hydrogen atom ([H])	102.9
C-C	CCO[C]=O + Clc1c[c]ccc1	107.1
C-H	CCOC(=O)c1c[c]cc(Cl)c1 + hydrogen atom ([H])	113.2
C-H	CCOC(=O)c1[c]ccc(Cl)c1 + hydrogen atom ([H])	114.5
C-H	CCOC(=O)c1cc[c]c(Cl)c1 + hydrogen atom ([H])	114.6
C-H	CCOC(=O)c1[c]c(Cl)ccc1 + hydrogen atom ([H])	115.4

**CCc1ccc(S)cn1**

bond	radicals formed	enthalpy of homolysis (kcal/mol)
C-C	methyl radical ([CH3]) + [CH2]c1ccc(S)cn1	78.0
S-H	CCc1ccc([S])cn1 + hydrogen atom ([H])	79.8
C-H	C[CH]c1ccc(S)cn1 + hydrogen atom ([H])	86.7
C-S	CCc1cc[c]cn1 + sulfanyl radical ([SH])	88.0
C-C	ethyl radical ([CH2]C) + Sc1cc[c]nc1	99.7
C-H	[CH2]Cc1ccc(S)cn1 + hydrogen atom ([H])	101.9
C-H	CCc1ccc(S)[c]n1 + hydrogen atom ([H])	106.6
C-H	CCc1c[c]c(S)cn1 + hydrogen atom ([H])	112.3
C-H	CCc1[c]cc(S)cn1 + hydrogen atom ([H])	112.7